Relaxed molecules, computed positions (Å). Atoms in the order of the SMILES, hydrogens last

N#CCC(=N)c1ccccc1:

atom x y z
N1 -0.117 0.219 3.502
C2 0.738 0.180 2.725
C3 1.814 0.127 1.737
C4 1.412 0.691 0.387
N5 2.193 1.568 -0.107
C6 0.182 0.168 -0.260
C7 -0.526 0.965 -1.163
C8 -1.660 0.476 -1.795
C9 -2.102 -0.818 -1.536
C10 -1.412 -1.614 -0.630
C11 -0.282 -1.121 0.012
H12 2.128 -0.913 1.629
H13 2.668 0.699 2.092
H14 1.876 1.850 -1.033
H15 -0.205 1.980 -1.350
H16 -2.205 1.108 -2.483
H17 -2.986 -1.197 -2.028
H18 -1.753 -2.616 -0.417
H19 0.236 -1.750 0.721

Bonds of each atom but hydrogen, with their lengths:
N1: C2 1.156
C2: N1 1.156, C3 1.462
C3: C2 1.462, C4 1.517, H12 1.092, H13 1.087
C4: C3 1.517, N5 1.274, C6 1.485
N5: C4 1.274, H14 1.019
C6: C4 1.485, C7 1.397, C11 1.397
C7: C6 1.397, C8 1.387, H15 1.081
C8: C7 1.387, C9 1.392, H16 1.082
C9: C8 1.392, C10 1.389, H17 1.080
C10: C9 1.389, C11 1.390, H18 1.080
C11: C6 1.397, C10 1.390, H19 1.080

Double bond: C4=N5
Triple bond: N1#C2
Aromatic bonds: C6:C7, C6:C11, C7:C8, C8:C9, C9:C10, C10:C11

Angles: N1–C2–C3 180°, C2–C3–C4 113°, C3–C4–N5 116°, C3–C4–C6 118°, N5–C4–C6 126°, C4–C6–C7 120°, C4–C6–C11 121°, C7–C6–C11 119°, C6–C7–C8 121°, C7–C8–C9 120°, C8–C9–C10 120°, C9–C10–C11 120°, C6–C11–C10 120°

[N-]=[N+]=NC(=O)/C=C\CF:

atom x y z
N1 1.323 1.994 3.453
N2 1.406 1.236 2.629
N3 1.593 0.358 1.756
C4 0.528 0.321 0.814
O5 -0.434 1.057 0.860
C6 0.749 -0.714 -0.202
C7 -0.130 -0.926 -1.187
C8 -1.409 -0.188 -1.408
F9 -2.024 -0.710 -2.537
H10 1.651 -1.300 -0.124
H11 0.073 -1.703 -1.914
H12 -1.240 0.875 -1.572
H13 -2.089 -0.298 -0.566

Bonds of each atom but hydrogen, with their lengths:
N1: N2 1.123
N2: N1 1.123, N3 1.252
N3: N2 1.252, C4 1.422
C4: N3 1.422, O5 1.212, C6 1.467
O5: C4 1.212
C6: C4 1.467, C7 1.337, H10 1.078
C7: C6 1.337, C8 1.493, H11 1.083
C8: C7 1.493, F9 1.388, H12 1.089, H13 1.088
F9: C8 1.388

Double bonds: N1=N2, N2=N3, C4=O5, C6=C7

Angles: N1–N2–N3 175°, N2–N3–C4 112°, N3–C4–O5 124°, N3–C4–C6 111°, O5–C4–C6 125°, C4–C6–C7 122°, C6–C7–C8 126°, C7–C8–F9 108°